**Bond dissociation enthalpy by substituent (calculated, gas phase, 298.15 K, ±0.02 eV)**

{"substituent": "2-thienyl", "molecule": "NC(Cc1cccs1)OC(F)(F)F", "product": "N[CH]OC(F)(F)F + [CH2]c1cccs1", "bond_dissociation_enthalpy_ev": 3.326}
{"substituent": "4-pyridyl", "molecule": "NC(Cc1ccncc1)OC(F)(F)F", "product": "N[CH]OC(F)(F)F + [CH2]c1ccncc1", "bond_dissociation_enthalpy_ev": 3.450}
{"substituent": "hydroxy", "molecule": "NC(CO)OC(F)(F)F", "product": "N[CH]OC(F)(F)F + [CH2]O", "bond_dissociation_enthalpy_ev": 3.854}
{"substituent": "tert-butyl", "molecule": "CC(C)(C)CC(N)OC(F)(F)F", "product": "[CH2]C(C)(C)C + N[CH]OC(F)(F)F", "bond_dissociation_enthalpy_ev": 3.895}
{"substituent": "carboxymethyl", "molecule": "NC(CCC(=O)O)OC(F)(F)F", "product": "N[CH]OC(F)(F)F + [CH2]CC(=O)O", "bond_dissociation_enthalpy_ev": 3.958}
{"substituent": "H", "molecule": "CC(N)OC(F)(F)F", "product": "[CH3] + N[CH]OC(F)(F)F", "bond_dissociation_enthalpy_ev": 3.985}
{"substituent": "2-oxopropyl", "molecule": "CC(=O)CCC(N)OC(F)(F)F", "product": "[CH2]CC(C)=O + N[CH]OC(F)(F)F", "bond_dissociation_enthalpy_ev": 4.013}